Tautomers (computed, isolated molecules, 298.15 K, machine-learned potential, ±0.018 eV):

{"tautomer_a": "NCC(=S)OCCCO", "tautomer_b": "N=CC(S)OCCCO", "delta_h_a_to_b_ev": 0.456, "delta_g_a_to_b_ev": 0.464}
{"tautomer_a": "NCC(=S)OCCCO", "tautomer_b": "NC=C(S)OCCCO", "delta_h_a_to_b_ev": 0.309, "delta_g_a_to_b_ev": 0.344}